**Proton affinity by substituent, calculated (gas phase, 298.15 K, ±2 kJ/mol)**

| substituent | molecule | product | proton affinity (kJ/mol) |
| --- | --- | --- | --- |
| hydroxymethyl | NC(=O)CNc1cccc(CO)c1 | NC(=O)C[NH2+]c1cccc(CO)c1 | 936.3 |
| methoxy | COc1cccc(NCC(N)=O)c1 | COc1cccc([NH2+]CC(N)=O)c1 | 931.8 |
| acetyl | CC(=O)c1cccc(NCC(N)=O)c1 | CC(=O)c1cccc([NH2+]CC(N)=O)c1 | 918.1 |
| acetoxy | CC(=O)Oc1cccc(NCC(N)=O)c1 | CC(=O)Oc1cccc([NH2+]CC(N)=O)c1 | 929.5 |
| chloro | NC(=O)CNc1cccc(Cl)c1 | NC(=O)C[NH2+]c1cccc(Cl)c1 | 909.6 |
| hydroxy | NC(=O)CNc1cccc(O)c1 | NC(=O)C[NH2+]c1cccc(O)c1 | 926.0 |
| trifluoromethyl | NC(=O)CNc1cccc(C(F)(F)F)c1 | NC(=O)C[NH2+]c1cccc(C(F)(F)F)c1 | 900.1 |
| fluoro | NC(=O)CNc1cccc(F)c1 | NC(=O)C[NH2+]c1cccc(F)c1 | 909.3 |
| vinyl | C=Cc1cccc(NCC(N)=O)c1 | C=Cc1cccc([NH2+]CC(N)=O)c1 | 926.3 |
| aminomethyl | NCc1cccc(NCC(N)=O)c1 | NCc1cccc([NH2+]CC(N)=O)c1 | 939.6 |
| cyclopropyl | NC(=O)CNc1cccc(C2CC2)c1 | NC(=O)C[NH2+]c1cccc(C2CC2)c1 | 933.2 |
| methoxycarbonyl | COC(=O)c1cccc(NCC(N)=O)c1 | COC(=O)c1cccc([NH2+]CC(N)=O)c1 | 920.5 |

| substituent | molecule | product | proton affinity (kJ/mol) |
| --- | --- | --- | --- |
| silyl | CCSSC[SiH3] | CC[SH+]SC[SiH3] | 820.9 |
| carboxy | CCSSCC(=O)O | CC[SH+]SCC(=O)O | 829.2 |
| 4-(trifluoromethyl)phenyl | CCSSCc1ccc(C(F)(F)F)cc1 | CC[SH+]SCc1ccc(C(F)(F)F)cc1 | 816.8 |
| propynyl | CC#CCSSCC | CC#CCS[SH+]CC | 828.8 |
| H | CCSSC | CC[SH+]SC | 814.0 |
| formyl | CCSSCC=O | CC[SH+]SCC=O | 825.6 |

| substituent | molecule | product | proton affinity (kJ/mol) |
| --- | --- | --- | --- |
| carbamoyl | NC(=O)CNC[N+](=O)[O-] | NC(=O)C[NH2+]C[N+](=O)[O-] | 870.4 |
| dimethylamino | CN(C)CNC[N+](=O)[O-] | CN(C)C[NH2+]C[N+](=O)[O-] | 869.7 |
| H | CNC[N+](=O)[O-] | C[NH2+]C[N+](=O)[O-] | 843.2 |
| mercapto | O=[N+]([O-])CNCS | O=[N+]([O-])C[NH2+]CS | 835.8 |
| ethyl | CCCNC[N+](=O)[O-] | CCC[NH2+]C[N+](=O)[O-] | 863.7 |
| chloro | O=[N+]([O-])CNCCl | O=[N+]([O-])C[NH2+]CCl | 807.2 |
| formyl | O=CCNC[N+](=O)[O-] | O=CC[NH2+]C[N+](=O)[O-] | 838.3 |
| methyl | CCNC[N+](=O)[O-] | CC[NH2+]C[N+](=O)[O-] | 857.5 |
| bromo | O=[N+]([O-])CNCBr | O=[N+]([O-])C[NH2+]CBr | 811.5 |
| cyclopropyl | O=[N+]([O-])CNCC1CC1 | O=[N+]([O-])C[NH2+]CC1CC1 | 867.2 |
| methoxycarbonyl | COC(=O)CNC[N+](=O)[O-] | COC(=O)C[NH2+]C[N+](=O)[O-] | 857.1 |
| amino | NCNC[N+](=O)[O-] | NC[NH2+]C[N+](=O)[O-] | 866.5 |